## Computed reaction energies (gas phase, 298.15 K, ±0.5 kcal/mol)

reaction: type | reaction enthalpy (kcal/mol) | Gibbs energy of reaction (kcal/mol)
CCSC + chlorine (ClCl) = CCSCCl + hydrogen chloride (Cl): chlorination of a saturated carbon | -27.9 | -27.3
NCc1nc(O)cs1 + chlorine (ClCl) = NCc1nc(O)c(Cl)s1 + hydrogen chloride (Cl): chlorination of the aromatic ring | -23.5 | -23.1